**Electron affinities of radicals, calculated (gas phase, 298.15 K, ±0.02 eV)**

radical: anion; electron affinity (eV)
[O]CC(Cl)C1CCC1: [O-]CC(Cl)C1CCC1; 2.346